Proton affinities (computed, gas phase, 298.15 K, ±0.5 kcal/mol):

**C=Cc1ccc(Cl)cn1**

{"ion_formed": "C=Cc1ccc(Cl)c[nH+]1", "atom": "N", "proton_affinity_kcal_per_mol": 219.8}

**C=Cc1ccc(F)cn1**

{"ion_formed": "C=Cc1ccc(F)c[nH+]1", "atom": "N", "proton_affinity_kcal_per_mol": 219.0}

**C=Cc1ccc(F)nc1**

{"ion_formed": "C=Cc1ccc(F)[nH+]c1", "atom": "N", "proton_affinity_kcal_per_mol": 213.5}